Computed geometry (isolated molecules, Å, at the energy minimum):

27
C11H14O2
H -2.9202 -2.0958 -0.3192
H -1.3469 1.7577 1.3727
C 2.8788 -0.9594 0.2131
C 1.4122 1.5607 -2.1658
C 0.2007 1.8643 -1.5469
H -2.5628 -2.5636 1.3585
C 0.7227 0.3492 0.2346
O 3.9340 -1.2128 -0.3337
H -3.4811 0.7867 0.4905
C 2.4897 -1.6425 1.4999
H -1.9004 2.4783 -0.1331
O -2.0733 -0.6566 0.9059
H -0.4719 2.5783 -2.0056
H 1.6751 2.0414 -3.0975
C -1.4805 1.5723 0.3059
C 1.9325 0.0342 -0.3799
H 0.4400 -0.1218 1.1645
C -2.9269 -1.7621 0.7226
H -3.9553 -1.5182 1.0062
H 3.2750 -2.3378 1.7773
C -0.1584 1.2656 -0.3424
H 3.2211 0.3934 -2.0467
H -2.5836 0.1721 -0.9116
C -2.4947 0.4540 0.1451
C 2.2774 0.6477 -1.5868
H 2.3498 -0.9093 2.2939
H 1.5472 -2.1761 1.3785
SMILES: COCCc1cccc(C(C)=O)c1

49
C19H25N5
H 4.9002 -0.1970 -2.9693
H -3.5608 -0.1889 -2.0546
H 0.4909 1.8176 1.6630
C 1.0443 -1.5146 2.4293
H 1.3656 0.5970 0.7537
H -0.5440 0.6395 -4.8066
C 1.7660 -1.2111 -1.2202
H -0.7731 -0.6676 0.4418
H -1.3842 2.1976 -0.2943
C 1.6050 0.7201 -4.8673
C -1.9109 1.7082 -2.7281
C 1.5706 -0.5318 -2.4537
C -1.7202 0.6311 -1.7226
H 0.1821 -2.0368 2.0118
C -0.2905 -0.5793 4.9840
H -1.6733 -0.9470 -3.1681
H -2.5895 0.0309 3.6640
H -0.4678 1.2441 3.8934
H -2.8945 0.3059 1.2196
N 2.7763 0.4702 -4.3231
C -1.9559 0.6013 1.6851
N -2.1104 2.5424 -3.5055
N 4.0730 -1.0926 -1.3361
H 0.9213 -1.5524 -0.6362
C 0.5184 0.7476 1.4268
H -0.8971 -1.3337 -1.6484
H -1.0713 -0.2861 5.6861
N -3.0094 0.1241 -1.2645
H 0.6753 -0.3738 5.4475
H -2.0222 1.6714 1.9141
C -1.7608 -0.1752 2.9828
H -3.5347 0.8637 -0.8144
H -0.3687 -1.6564 4.8346
H 0.0692 1.4865 -0.9452
H 1.8676 -1.6030 1.7198
C -0.7906 0.3919 0.7150
C -0.9223 1.2411 -0.5557
N 2.9323 -1.4771 -0.6897
H 1.6322 0.3743 3.2035
H 1.6175 1.2158 -5.8297
C 0.7452 -0.0438 2.7175
C -0.9999 -0.5569 -2.4024
H -1.7947 -1.2488 2.7743
C 3.9741 -0.4777 -2.4849
C 2.7453 -0.1606 -3.1236
C 0.3653 0.3885 -4.2794
H 1.3336 -2.0418 3.3371
C -0.4421 0.1708 3.6682
C 0.3175 -0.2276 -3.0497
SMILES: C[C@@H]1CC[C@@H](C[C@@](N)(C#N)Cc2ccnc3cnncc23)C[C@@H]1C